Computed geometry (isolated molecules, Å, at the energy minimum)

**C#Cc1nncnc1OCCS(C)(=O)=O, C8H9N3O3S**

Rotational constants (GHz): 1.113, 0.310, 0.262

24
C#Cc1nncnc1OCCS(C)(=O)=O C8H9N3O3S
H -2.602 0.255 1.801
C 0.349 1.113 -2.178
O -0.689 -2.643 1.302
C 0.295 -0.434 2.273
N 2.308 0.101 -1.297
H -1.921 -0.330 0.246
C -2.317 -0.615 1.215
O 0.442 0.308 0.029
H 2.092 0.185 1.273
C -2.153 1.853 -1.833
S -1.105 -1.532 2.109
H 1.447 -1.369 0.712
C 1.070 0.485 -1.129
H -0.075 0.546 2.569
O -1.609 -1.748 3.434
H 0.846 -0.863 3.111
C 2.812 0.355 -2.518
N 2.199 0.942 -3.529
H -3.164 2.156 -1.707
N 0.929 1.330 -3.349
H 3.833 0.049 -2.698
C 1.182 -0.372 1.057
H -3.162 -1.292 1.110
C -1.007 1.521 -2.003

**C#Cc1nnco1, C4H2N2O**

Rotational constants (GHz): 10.246, 2.077, 1.727

9
C#Cc1nnco1 C4H2N2O
C 1.477 0.005 1.308
H -3.042 -0.718 -2.056
C -1.178 -0.173 -0.888
N 1.777 1.053 0.625
H 2.000 -0.410 2.150
C -0.013 0.167 -0.161
O 0.358 -0.620 0.884
C -2.168 -0.467 -1.506
N 0.788 1.164 -0.355

**C#Cc1nnn(C(=O)CF)n1, C5H3FN4O**

Rotational constants (GHz): 4.215, 0.552, 0.490

14
C#Cc1nnn(C(=O)CF)n1 C5H3FN4O
C 1.624 -0.014 0.394
H -2.864 -0.481 0.677
H -2.717 1.204 0.156
C 4.238 -0.195 0.468
C -1.537 -0.181 -0.983
N -0.360 0.345 1.071
C -2.778 0.172 -0.190
C 3.038 -0.113 0.428
N 0.889 -0.279 -0.673
O -1.502 -0.534 -2.116
N -0.332 -0.044 -0.209
H 5.298 -0.268 0.500
F -3.865 0.017 -0.997
N 0.868 0.370 1.472

**C#Cc1nnn(C(F)F)n1, C4H2F2N4**

Rotational constants (GHz): 3.484, 0.776, 0.715

12
C#Cc1nnn(C(F)F)n1 C4H2F2N4
C -0.073 1.034 -0.258
N 0.143 -0.797 0.618
H 0.432 -2.354 1.918
N -0.100 -0.257 -0.564
C -0.284 2.073 -1.201
H -0.620 3.749 -2.688
C -0.462 2.964 -1.990
N 0.179 1.252 1.066
C 0.221 -2.211 0.862
F 1.186 -2.744 0.108
N 0.313 0.079 1.604
F -0.935 -2.788 0.525

**C#Cc1nnn([C@@](O)(C(F)F)[C@@H]2CCCc3c(CC)cccc32)n1, C17H18F2N4O**

Rotational constants (GHz): 0.310, 0.249, 0.200

42
C#Cc1nnn([C@@](O)(C(F)F)[C@@H]2CCCc3c(CC)cccc32)n1 C17H18F2N4O
C 0.348 -0.132 -1.449
C -0.457 0.235 -2.529
H 0.371 4.191 -0.050
F -1.503 -2.803 -2.629
H -0.730 -0.507 -3.268
C -0.372 -2.408 -0.607
H 3.579 -0.752 0.576
C 2.771 -0.521 -0.119
H 1.290 -0.058 1.374
H 0.819 -2.027 -2.277
C -0.045 3.013 1.701
H -1.527 1.820 -3.499
C 0.757 0.836 -0.522
H -2.187 -1.400 -1.378
N -0.589 -1.624 2.835
C 0.297 2.157 -0.647
H 3.217 -0.028 -0.986
C 1.767 0.433 0.520
H 0.246 2.068 2.157
H -3.357 1.764 4.186
H 2.738 -2.417 -1.152
H 1.892 -2.399 0.370
C -2.182 0.232 2.999
H -1.126 2.992 1.569
N -1.517 -0.878 0.947
N -0.680 -1.883 0.747
N -0.115 -2.346 1.854
C -2.805 1.047 3.630
C 2.081 -1.813 -0.529
H 0.202 3.814 2.397
C -0.540 2.487 -1.712
C 0.654 3.221 0.358
F -2.542 -3.269 -0.769
C -0.904 1.540 -2.661
C 0.746 -1.585 -1.283
C -1.442 -0.733 2.268
H -0.891 3.506 -1.807
H 1.735 3.256 0.508
H -0.640 -4.262 -0.172
O 0.076 -3.708 -0.501
C -1.709 -2.373 -1.366
H 2.273 1.312 0.914

**C#Cc1nnn([C@@](O)(C(F)F)[C@H]2CCCc3c(CC)cccc32)n1, C17H18F2N4O**

Rotational constants (GHz): 0.548, 0.138, 0.128

42
C#Cc1nnn([C@@](O)(C(F)F)[C@H]2CCCc3c(CC)cccc32)n1 C17H18F2N4O
H -1.530 -0.272 -2.254
H 0.896 -0.603 -1.725
C -0.198 -1.769 -0.360
H -2.763 1.451 -0.967
N -0.871 -2.562 -1.409
C 0.853 2.187 1.823
N -0.479 -2.613 -2.669
C 0.175 1.436 0.838
H -2.437 0.051 0.030
H 3.966 0.876 1.462
H 2.788 -0.432 -0.268
H 2.729 2.527 2.804
H 1.330 3.356 4.388
H 0.278 4.742 4.131
C 0.181 -0.388 -0.928
C -1.262 1.786 0.530
H -1.263 2.815 0.154
H -1.839 1.815 1.455
C 2.243 0.283 0.336
N -2.193 -3.980 -2.232
N -1.880 -3.370 -1.121
C 2.205 1.958 2.051
C 0.097 3.237 2.604
C 0.873 0.462 0.118
C 1.024 -2.579 0.104
C -1.329 -3.510 -3.167
C -1.333 -3.921 -4.526
H 1.517 -2.091 0.939
C -1.345 -4.278 -5.676
C 2.907 1.020 1.300
O -1.053 -1.651 0.724
F 0.599 -3.804 0.503
C -1.968 0.886 -0.481
H -1.406 -2.526 0.927
H -0.745 2.756 3.110
C 0.911 4.013 3.627
H -0.354 3.940 1.899
C -1.007 0.359 -1.537
F 1.903 -2.763 -0.903
H -1.355 -4.594 -6.689
H -0.591 1.196 -2.103
H 1.732 4.554 3.158